**Conformers (computed, isolated molecules, atoms numbered as in the SMILES, hydrogens last, ±0.1 kcal/mol)**

CN(C)[C@@H]1CCC[C@@H](S(C)(=O)=O)C1

conformer: shape, ΔE (kcal/mol)
1: C1-N2-C4-C5 -58°; C7-C8-S9-C10 -62°; N2 on C4 axial; S9 on C8 equatorial, 0.00
2: C1-N2-C4-C5 -55°; C7-C8-S9-C10 -170°; N2 on C4 axial; S9 on C8 equatorial, 0.63
3: C1-N2-C4-C5 50°; C7-C8-S9-C10 -170°; N2 on C4 equatorial; S9 on C8 axial, 2.65
4: C1-N2-C4-C5 71°; C7-C8-S9-C10 -67°; N2 on C4 equatorial; S9 on C8 axial, 2.85
5: C1-N2-C4-C5 -76°; C7-C8-S9-C10 -64°; N2 on C4 equatorial; S9 on C8 axial, 3.22

CN(C)[C@@H]1CCC[C@H](S(C)(=O)=O)C1

1: C1-N2-C4-C5 -73°; C7-C8-S9-C10 176°; N2 on C4 equatorial; S9 on C8 equatorial, 0.00
2: C1-N2-C4-C5 72°; C7-C8-S9-C10 61°; N2 on C4 equatorial; S9 on C8 equatorial, 0.04
3: C1-N2-C4-C5 72°; C7-C8-S9-C10 -64°; N2 on C4 equatorial; S9 on C8 equatorial, 0.30
4: C1-N2-C4-C5 177°; C7-C8-S9-C10 61°; N2 on C4 equatorial; S9 on C8 equatorial, 0.50
5: C1-N2-C4-C5 65°; C7-C8-S9-C10 178°, 5.16

CS(=O)(=O)[C@@H]1CC[C@@H]2CCC[C@@H]2C1

1: C1-S2-C5-C6 -62°; S2 on C5 equatorial; C9 on C8 axial; C11 on C12 equatorial, 0.00
2: C1-S2-C5-C6 -175°; S2 on C5 equatorial; C9 on C8 axial; C11 on C12 equatorial, 0.01
3: C1-S2-C5-C6 64°; S2 on C5 equatorial; C9 on C8 axial; C11 on C12 equatorial, 0.22
4: C1-S2-C5-C6 -180°, 2.21
5: C1-S2-C5-C6 -61°, 2.42

CS(=O)(=O)[C@@H]1CC[C@@H]2CCC[C@H]2C1

1: C1-S2-C5-C6 -180°, 0.00
2: C1-S2-C5-C6 -66°, 0.40
3: C1-S2-C5-C6 57°, 0.65

CS(=O)(=O)[C@@H]1CC[C@H]2CCC[C@@H]2C1

1: C1-S2-C5-C6 -61°; S2 on C5 equatorial; C9 on C8 equatorial; C11 on C12 equatorial, 0.00
2: C1-S2-C5-C6 -176°; S2 on C5 equatorial; C9 on C8 equatorial; C11 on C12 equatorial, 0.00
3: C1-S2-C5-C6 65°; S2 on C5 equatorial; C9 on C8 equatorial; C11 on C12 equatorial, 0.17
4: C1-S2-C5-C6 -167°, 6.14
5: C1-S2-C5-C6 -61°, 6.71

CS(=O)(=O)[C@@H]1CC[C@H]2CCC[C@H]2C1

1: C1-S2-C5-C6 -174°; S2 on C5 equatorial; C9 on C8 equatorial; C11 on C12 axial, 0.00
2: C1-S2-C5-C6 -169°; S2 on C5 axial; C9 on C8 axial; C11 on C12 equatorial, 1.84
3: C1-S2-C5-C6 -60°, 2.22
4: C1-S2-C5-C6 -169°, 2.64
5: C1-S2-C5-C6 -168°, 3.17